**Conformers (computed, isolated molecules, atoms numbered as in the SMILES, hydrogens last, from a machine-learned potential, ±0.4 kJ/mol)**

CC(C)(C#N)CS(C)(=O)=O

{"conformer": "1", "shape": "C1-C2-C6-S7 -67°; C2-C6-S7-C8 -81°", "relative_energy_kj_per_mol": 0.00}
{"conformer": "2", "shape": "C1-C2-C6-S7 63°; C2-C6-S7-C8 180°", "relative_energy_kj_per_mol": 4.04}
{"conformer": "3", "shape": "C1-C2-C6-S7 53°; C2-C6-S7-C8 -89°", "relative_energy_kj_per_mol": 6.64}
{"conformer": "4", "shape": "C1-C2-C6-S7 -48°; C2-C6-S7-C8 -161°", "relative_energy_kj_per_mol": 9.02}
{"conformer": "5", "shape": "C1-C2-C6-S7 -53°; C2-C6-S7-C8 90°", "relative_energy_kj_per_mol": 13.92}

CC(C)(C)C(C)(C)CBr

{"conformer": "1", "shape": "C1-C2-C5-C6 166°; C2-C5-C8-Br9 174°", "relative_energy_kj_per_mol": 0.00}
{"conformer": "2", "shape": "C1-C2-C5-C6 161°; C2-C5-C8-Br9 66°", "relative_energy_kj_per_mol": 5.61}

CC(C)(C)C(C)(C)CCO

{"conformer": "1", "shape": "C1-C2-C5-C6 74°; C2-C5-C8-C9 -166°; C5-C8-C9-O10 -172°; C8-C9-O10-H30 -177°", "relative_energy_kj_per_mol": 0.00}
{"conformer": "2", "shape": "C1-C2-C5-C6 -166°; C2-C5-C8-C9 -167°; C5-C8-C9-O10 -171°; C8-C9-O10-H30 -60°", "relative_energy_kj_per_mol": 0.45}
{"conformer": "3", "shape": "C1-C2-C5-C6 47°; C2-C5-C8-C9 166°; C5-C8-C9-O10 -85°; C8-C9-O10-H30 67°", "relative_energy_kj_per_mol": 2.07}
{"conformer": "4", "shape": "C1-C2-C5-C6 -162°; C2-C5-C8-C9 -61°; C5-C8-C9-O10 -168°; C8-C9-O10-H30 -178°", "relative_energy_kj_per_mol": 4.77}
{"conformer": "5", "shape": "C1-C2-C5-C6 75°; C2-C5-C8-C9 -60°; C5-C8-C9-O10 -171°; C8-C9-O10-H30 57°", "relative_energy_kj_per_mol": 4.87}

CC(C)(C)C(C)(C)CCc1ccccc1

{"conformer": "1", "shape": "C1-C2-C5-C6 -166°; C2-C5-C8-C9 -167°; C5-C8-C9-C10 -173°; C8-C9-C10-C11 83°", "relative_energy_kj_per_mol": 0.00}
{"conformer": "2", "shape": "C1-C2-C5-C6 -167°; C2-C5-C8-C9 -168°; C5-C8-C9-C10 -179°; C8-C9-C10-C11 85°", "relative_energy_kj_per_mol": 0.12}
{"conformer": "3", "shape": "C1-C2-C5-C6 76°; C2-C5-C8-C9 -60°; C5-C8-C9-C10 -169°; C8-C9-C10-C11 -87°", "relative_energy_kj_per_mol": 5.69}
{"conformer": "4", "shape": "C1-C2-C5-C6 -167°; C2-C5-C8-C9 -162°; C5-C8-C9-C10 -70°; C8-C9-C10-C11 -61°", "relative_energy_kj_per_mol": 5.89}
{"conformer": "5", "shape": "C1-C2-C5-C6 -47°; C2-C5-C8-C9 -166°; C5-C8-C9-C10 83°; C8-C9-C10-C11 -131°", "relative_energy_kj_per_mol": 6.66}

CC(C)(C)C(C)(C)CCl

{"conformer": "1", "shape": "C1-C2-C5-C6 46°; C2-C5-C8-Cl9 173°", "relative_energy_kj_per_mol": 0.00}
{"conformer": "2", "shape": "C1-C2-C5-C6 166°; C2-C5-C8-Cl9 -83°", "relative_energy_kj_per_mol": 6.35}

CC(C)(C)C(C)(C)CN

{"conformer": "1", "shape": "C1-C2-C5-C6 -46°; C2-C5-C8-N9 -172°; C5-C8-N9-H27 -166°", "relative_energy_kj_per_mol": 0.00}
{"conformer": "2", "shape": "C1-C2-C5-C6 -46°; C2-C5-C8-N9 -171°; C5-C8-N9-H27 58°", "relative_energy_kj_per_mol": 2.00}
{"conformer": "3", "shape": "C1-C2-C5-C6 -42°; C2-C5-C8-N9 -59°; C5-C8-N9-H27 -68°", "relative_energy_kj_per_mol": 3.77}
{"conformer": "4", "shape": "C1-C2-C5-C6 75°; C2-C5-C8-N9 84°; C5-C8-N9-H27 -57°", "relative_energy_kj_per_mol": 5.87}
{"conformer": "5", "shape": "C1-C2-C5-C6 -165°; C2-C5-C8-N9 83°; C5-C8-N9-H27 -83°", "relative_energy_kj_per_mol": 6.82}